**Bonds broken and formed, calculated (gas phase, 298.15 K, bond dissociation enthalpies in kcal/mol, ±0.5 kcal/mol)**

CC(=O)OC=CN(C)C + S (hydrogen sulfide) -> CC(=O)OC=CS + CNC (dimethylamine); broken C-N in CC(=O)OC=CN(C)C 95.3, S-H in S (hydrogen sulfide) 90.9; formed C-S in CC(=O)OC=CS 89.5, N-H in CNC (dimethylamine) 93.8; ΔH 186.2 - 183.3 = 2.9 kcal/mol

CC(C)(C)C=CB(O)O + N (ammonia) -> CN (methylamine) + CC(C)C=CB(O)O; broken C-C in CC(C)(C)C=CB(O)O 71.1, N-H in N (ammonia) 107.2; formed C-N in CN (methylamine) 84.2, C-H in CC(C)C=CB(O)O 80.9; ΔH 178.3 - 165.1 = 13.2 kcal/mol

CC(C)(C)C=CC(F)(F)F + Cl (hydrogen chloride) -> CC(C)(Cl)C=CC(F)(F)F + C (methane); broken C-C in CC(C)(C)C=CC(F)(F)F 73.2, Cl-H in Cl (hydrogen chloride) 103.0; formed C-Cl in CC(C)(Cl)C=CC(F)(F)F 68.9, C-H in C (methane) 104.7; ΔH 176.2 - 173.6 = 2.6 kcal/mol